# Geometry and vibrations (calculated, gas phase, Å, at the energy minimum)

## Nc1ccc(COC(=O)/C=C\C(=O)O)cc1, C11H11NO4

Vibrational wavenumbers, cm⁻¹: 16, 32, 49, 55, 99, 120, 156, 220, 279, 286, 304, 316, 327, 369, 405, 418, 440, 491, 561, 588, 597, 609, 648, 652, 736, 780, 786, 798, 831, 849, 860, 862, 869, 880, 943, 960, 975, 977, 1018, 1030, 1034, 1097, 1146, 1200, 1220, 1250, 1257, 1296, 1315, 1334, 1353, 1361, 1399, 1444, 1471, 1476, 1498, 1563, 1634, 1658, 1676, 1681, 1733, 1798, 3096, 3158, 3170, 3177, 3186, 3189, 3200, 3205, 3367, 3576, 3681
Zero-point energy: 5.709 eV
Entropy at 298.15 K (vibrations below 60 cm^-1 counted as 60): 507.7 J/(mol K)
Rotational constants (GHz): 1.062, 0.230, 0.211

27
Nc1ccc(COC(=O)/C=C\C(=O)O)cc1 C11H11NO4
H -0.723 2.126 -2.512
C -1.750 -1.094 0.110
O -0.395 2.693 -3.244
H 2.335 1.065 4.240
C 0.267 0.472 -4.048
O -1.098 -1.232 -1.187
C 1.132 -0.175 3.172
H -2.203 -2.069 0.263
O 0.622 2.462 -5.196
C -0.764 -0.769 1.184
H 0.064 -1.440 -3.259
C 0.974 -1.485 2.709
N 2.028 0.108 4.197
C -0.141 -0.390 -3.105
H -0.074 -2.792 1.384
H 0.432 1.847 2.989
H 0.776 0.051 -4.904
C -0.857 -0.105 -1.843
H 2.795 -0.537 4.281
C 0.037 -1.772 1.730
H 1.582 -2.276 3.127
O -1.197 0.991 -1.436
H -2.521 -0.333 0.027
C 0.169 1.964 -4.195
C 0.326 0.831 2.634
H -1.211 1.326 1.230
C -0.606 0.535 1.650

## CC(C)(C)CC(=O)SCc1ccc(Cl)cc1, C13H17ClOS

Vibrational wavenumbers, cm⁻¹: 12, 25, 36, 65, 83, 98, 160, 168, 209, 230, 252, 270, 284, 294, 310, 332, 362, 371, 395, 407, 416, 423, 436, 503, 522, 593, 641, 654, 711, 727, 747, 778, 827, 840, 848, 877, 916, 934, 954, 956, 965, 966, 983, 1036, 1040, 1059, 1091, 1119, 1120, 1176, 1194, 1198, 1229, 1242, 1273, 1274, 1312, 1314, 1339, 1347, 1404, 1408, 1434, 1438, 1458, 1474, 1485, 1489, 1492, 1511, 1514, 1522, 1531, 1621, 1646, 1737, 3023, 3025, 3031, 3037, 3075, 3093, 3099, 3101, 3103, 3104, 3108, 3130, 3138, 3176, 3200, 3212, 3214
Zero-point energy: 7.375 eV
Entropy at 298.15 K (vibrations below 60 cm^-1 counted as 60): 550.8 J/(mol K)
Rotational constants (GHz): 0.624, 0.244, 0.204

33
CC(C)(C)CC(=O)SCc1ccc(Cl)cc1 C13H17ClOS
H 1.138 -3.782 -1.769
H 0.872 3.681 -0.478
H 1.542 -0.669 -1.617
H 2.610 -2.958 -1.245
C -1.694 1.938 0.874
H -1.933 1.331 1.736
H 1.198 3.133 2.023
H 1.829 -4.137 -0.183
H 1.573 -2.469 1.706
H 2.581 -1.464 0.650
C -0.419 2.489 0.757
C 1.646 -3.343 -0.909
C -1.061 3.465 -1.365
C -0.117 3.253 -0.371
C -2.651 2.142 -0.115
C 0.627 2.233 1.802
C 0.793 -2.233 -0.301
Cl -3.505 3.154 -2.468
H -1.197 -2.046 0.559
O -0.136 -0.472 2.129
C -2.323 2.901 -1.228
C -0.562 -2.805 0.108
H -0.439 -3.615 0.828
H -0.058 -0.333 -0.953
H -0.827 4.056 -2.238
C 0.914 -0.470 1.532
H -3.638 1.714 -0.026
S 1.849 1.014 1.243
C 0.592 -1.124 -1.333
H 0.188 1.853 2.721
H 0.129 -1.535 -2.231
C 1.553 -1.697 0.934
H -1.071 -3.206 -0.770